Bond dissociation enthalpies of Brc1cc(Br)[nH]n1 (computed, isolated molecules, 298.15 K, from a machine-learned potential, ±1.8 kJ/mol):

bond: radicals formed, bond dissociation enthalpy (kJ/mol)
C-Br: [Br] + Brc1c[c]n[nH]1, 352.5
C-Br: Brc1c[c][nH]n1 + [Br], 357.9
N-H: BrC1=CC(Br)=N[N]1 + [H], 427.4
C-H: Brc1[c]c(Br)[nH]n1 + [H], 514.4